**Computed molecules in contact (isolated molecules, best geometry found, against the relaxed molecules far apart, machine-learned potential, ±0.1 kcal/mol)**

| pair | interaction energy (kcal/mol) |
| --- | --- |
| C=C(C)Br with c1cnc[nH]1 | -5.2 |
| CS with CC | -1.7 |
| CC#CBr with CC(=O)O | -4.2 |

18
C=C(C)Br and c1cnc[nH]1, interaction energy -5.2 kcal/mol
C 1.6045 -1.0423 -1.9141
C 1.0412 -1.4296 -0.7756
C 1.3975 -0.9829 0.5995
Br -0.3863 -2.6946 -0.8419
H 2.4127 -0.3242 -1.8793
H 1.2880 -1.4208 -2.8732
H 0.5423 -0.5196 1.0909
H 1.7135 -1.8314 1.2053
H 2.2067 -0.2567 0.5491
C -1.9335 0.6518 1.1310
C -1.2349 1.7090 1.6447
N -0.4500 2.2886 0.6727
C -0.6778 1.5870 -0.4125
N -1.5730 0.5903 -0.1926
H -2.6321 -0.0382 1.5660
H -1.2506 2.0870 2.6511
H -0.2257 1.7500 -1.3749
H -1.8424 -0.1232 -0.8461

14
CS and CC, interaction energy -1.7 kcal/mol
C 0.2695 2.1296 0.6529
S 1.0160 1.2517 2.0477
H 0.9762 2.2346 -0.1644
H 0.0069 3.1178 1.0203
H -0.6311 1.6286 0.3102
H 1.3007 0.1245 1.3886
C -0.9536 -1.4638 -0.1951
C 0.2182 -1.1557 -1.1168
H -0.9588 -2.5134 0.0947
H -0.9093 -0.8711 0.7181
H -1.9036 -1.2517 -0.6835
H 0.2286 -0.1062 -1.4090
H 0.1692 -1.7494 -2.0281
H 1.1711 -1.3755 -0.6357

15
CC#CBr and CC(=O)O, interaction energy -4.2 kcal/mol
C 1.4158 1.5077 1.3390
C 1.6936 0.3047 0.5616
C 1.9132 -0.6882 -0.0870
Br 2.2197 -2.1693 -1.0509
H 0.4067 1.8575 1.1290
H 1.5027 1.3013 2.4040
H 2.1208 2.2965 1.0844
C -1.6678 -1.2438 -0.0556
C -1.3282 0.0101 -0.7966
O -1.3895 1.1302 -0.3580
O -0.9365 -0.2497 -2.0597
H -1.9994 -0.9932 0.9451
H -2.4471 -1.7843 -0.5886
H -0.7880 -1.8823 -0.0115
H -0.7160 0.6028 -2.4551